**Electron affinities of radicals (computed, isolated molecules, 298.15 K, from a machine-learned potential, ±0.019 eV)**

radical,anion,electron affinity (eV)
[O]CCC[N+](=O)[O-],O=[N+]([O-])CCC[O-],2.449
COC(=O)[C](Cl)Cl,COC(=O)[C-](Cl)Cl,2.040